# Computed geometry (isolated molecules, Å, at the energy minimum)

20
C7H10BNO
B -0.567 0.289 -1.181
C -0.221 3.232 1.243
C 0.482 -3.306 -0.746
H 1.182 -3.386 -1.583
H 0.329 -1.286 -2.349
H -0.459 -3.787 -1.031
C -0.519 2.479 0.115
C -0.304 -1.224 -1.447
H -0.966 2.956 -0.747
C -0.238 1.106 0.093
H -1.259 -1.682 -1.755
H 0.579 -0.480 1.305
C 0.594 1.405 2.335
H 0.897 -3.815 0.119
O 0.274 -1.959 -0.388
C 0.337 0.571 1.254
H 1.035 1.007 3.240
H -0.430 4.293 1.269
H -1.076 0.872 -2.093
N 0.328 2.715 2.346

Structure: COCBc1ccncc1

32
C11H16N2O2S
H 1.756 -1.098 -1.043
O 0.841 1.981 -1.937
H 0.284 -1.769 3.213
C -2.034 -1.881 -2.185
H -0.085 0.488 0.257
O 1.710 0.092 -3.307
C -3.145 -1.138 -2.570
H -3.830 0.825 -3.121
H 2.723 0.968 1.302
N 1.593 -0.116 -0.863
N -0.812 -1.358 -2.058
C 0.276 -0.852 2.622
C 1.036 1.542 2.522
H 1.579 2.329 3.047
H -2.125 -2.936 -1.966
H 0.016 1.910 2.371
H 2.016 -0.044 3.589
C 1.683 1.279 1.167
C -1.724 0.781 -2.694
C -0.686 -0.060 -2.318
H 1.688 2.175 0.547
S 0.977 0.583 -2.189
H 0.365 -1.882 0.714
H -1.534 1.830 -2.864
C 0.949 0.166 0.433
H 0.502 0.462 4.319
H 1.940 -1.465 1.396
H -4.109 -1.615 -2.659
C 0.913 -1.110 1.260
C -2.987 0.217 -2.827
H -0.772 -0.576 2.478
C 0.993 0.271 3.364

Structure: O=S(=O)(NC1CCCCC1)c1ccccn1

25
C10H11NO3
C 1.896 -1.375 0.619
C -0.946 1.190 -1.034
H 2.176 0.662 0.376
O 1.196 2.504 1.310
C 0.208 0.323 1.047
H -1.559 -1.675 0.658
C 0.292 1.746 1.550
H 3.823 -0.776 -0.195
C -1.884 1.060 -2.050
H -0.672 3.007 2.526
C -2.717 -0.054 -2.089
N 1.525 -0.069 0.606
H -0.298 2.058 -1.010
O -0.780 2.079 2.279
H -1.967 1.826 -2.808
H -0.087 -0.325 1.872
H -3.448 -0.155 -2.879
H 3.294 -2.427 -0.578
C -0.838 0.211 -0.049
C -1.668 -0.905 -0.093
O 1.131 -2.258 0.968
H 3.862 -2.046 1.042
H -3.246 -1.906 -1.143
C 3.313 -1.656 0.188
C -2.605 -1.036 -1.112

Structure: CC(=O)N[C@@H](C(=O)O)c1ccccc1